Calculated positions (Å), relaxed positions (Å), forces (eV/Å, ±0.009) and work on the way back, half of force times distance (eV), a distorted molecule. Atoms in the order of the SMILES, hydrogens last

COCc1ccc(CCl)o1

atom	x (Å)	y (Å)	z (Å)	x0 (Å)	y0 (Å)	z0 (Å)	Fx (eV/Å)	Fy (eV/Å)	Fz (eV/Å)	work (eV)
C1	0.938	-1.549	-2.146	1.014	-1.442	-2.299	13.150	5.479	-5.070	1.181
O2	2.000	-1.205	-1.289	1.922	-1.073	-1.284	-0.280	1.128	0.035	0.085
C3	1.899	0.132	-0.889	1.755	0.268	-0.867	-8.326	1.159	-4.668	0.627
C4	0.369	0.439	-0.050	0.456	0.526	-0.194	10.416	2.068	-15.406	1.652
C5	-0.571	1.069	-0.622	-0.659	1.212	-0.555	-6.854	3.772	0.549	0.590
C6	-1.569	1.184	0.429	-1.591	1.066	0.519	1.515	-4.254	4.007	0.415
C7	-0.901	0.248	1.543	-0.973	0.297	1.451	-5.533	4.417	-4.694	0.523
C8	-1.509	-0.215	2.833	-1.391	-0.201	2.772	5.390	-2.265	-2.395	0.375
Cl9	-0.505	0.685	3.889	-0.635	0.727	4.114	0.648	1.402	3.091	0.335
O10	0.352	0.031	1.016	0.276	-0.041	1.032	-2.126	-6.126	14.518	0.417
H11	1.231	-2.289	-2.670	1.268	-2.456	-2.595	1.191	-5.754	-2.898	0.394
H12	1.144	-0.590	-3.400	1.105	-0.779	-3.166	-0.931	-1.885	2.948	0.541
H13	0.139	-1.394	-1.832	-0.020	-1.416	-1.945	-12.780	2.127	4.808	0.721
H14	2.536	0.468	-0.282	2.576	0.468	-0.181	5.617	1.376	5.034	0.367
H15	1.923	1.067	-1.755	1.835	0.948	-1.722	-0.310	-3.110	1.491	0.223
H16	-0.818	1.660	-1.453	-0.796	1.752	-1.476	1.021	0.008	-1.491	0.029
H17	-2.621	1.568	0.504	-2.583	1.477	0.594	1.424	-0.424	-0.280	0.034
H18	-2.534	-0.135	2.958	-2.465	-0.099	2.886	-1.648	0.257	0.028	-0.053
H19	-1.039	-1.246	2.899	-1.097	-1.235	2.916	-1.586	0.627	0.394	0.053

Sum of the work: 8.509 eV. Energy above the relaxed shape: 9.170 eV